Computed electron affinities of radicals (isolated molecules, 298.15 K, ±0.5 kcal/mol)

radical: anion | electron affinity (kcal/mol)
[C]#CC(C)(C)CC(C)C: [C-]#CC(C)(C)CC(C)C | 68.2
[C]#CC(C)(C)CCN: [C-]#CC(C)(C)CCN | 72.6
C#CC(C)(C)CC[NH]: C#CC(C)(C)CC[NH-] | 21.8